**Computed vibrations (isolated molecules, harmonic)**

OB(O)N1C=CNC=C1, C4H7BN2O2:

Harmonic vibrations (cm^-1): 77, 96, 184, 197, 341, 425, 449, 486, 495, 506, 573, 628, 659, 670, 711, 724, 752, 889, 902, 970, 983, 1024, 1032, 1072, 1134, 1169, 1227, 1296, 1365, 1428, 1446, 1468, 1494, 1697, 1762, 3207, 3232, 3236, 3256, 3600, 3892, 3904
Zero-point energy: 3.388 eV
Entropy at 298.15 K (vibrations below 60 cm^-1 counted as 60): 374.4 J/(mol K)
Rotational constants (GHz): 3.660, 1.180, 0.907

[SiH3]N1C=CNC=C1, C4H8N2Si:

Harmonic vibrations (cm^-1): 41, 94, 138, 212, 400, 462, 549, 619, 666, 697, 707, 708, 719, 746, 887, 898, 935, 965, 980, 990, 1029, 1061, 1143, 1160, 1238, 1292, 1371, 1459, 1465, 1693, 1758, 2213, 2264, 2272, 3212, 3214, 3237, 3238, 3568
Zero-point energy: 3.118 eV
Entropy at 298.15 K (vibrations below 60 cm^-1 counted as 60): 361.3 J/(mol K)
Rotational constants (GHz): 5.515, 1.548, 1.230